Electron affinities of radicals, calculated (gas phase, 298.15 K, ±2 kJ/mol):

radical	anion	electron affinity (kJ/mol)
[CH2]C(=O)Oc1c[nH]c2cc(C=C)ccc12	C=Cc1ccc2c(OC([CH2-])=O)c[nH]c2c1	202.7
[O]CCC1=NOCC1	[O-]CCC1=NOCC1	231.2
CC([CH]C(=O)O)[N+](=O)[O-]	CC([CH-]C(=O)O)[N+](=O)[O-]	245.7
C=Cc1ccc2c(c1)[N]C=C2OC(C)=O	C=Cc1ccc2c(OC(C)=O)c[n-]c2c1	256.6
[C]#CCc1ccccc1	[C-]#CCc1ccccc1	285.9
[NH]S(=O)(=O)c1cscn1	[NH-]S(=O)(=O)c1cscn1	342.6
CC(CC([O])=O)[N+](=O)[O-]	CC(CC(=O)[O-])[N+](=O)[O-]	387.5